**Conformers, calculated (isolated molecules, atoms numbered as in the SMILES, hydrogens last, ±0.1 kcal/mol)**

**CS[C@H]1CCCCC[C@@H]1CCCN1CNC[C@@H]1C(N)=O**

conformer: shape | relative energy (kcal/mol)
1: C1-S2-C3-C4 69°; C8-C9-C10-C11 79°; C9-C10-C11-C12 64°; C10-C11-C12-N13 60°; C11-C12-N13-C14 153° | 0.00
2: C1-S2-C3-C4 159°; C8-C9-C10-C11 -65°; C9-C10-C11-C12 -172°; C10-C11-C12-N13 61°; C11-C12-N13-C14 68° | 0.47
3: C1-S2-C3-C4 58°; C8-C9-C10-C11 60°; C9-C10-C11-C12 54°; C10-C11-C12-N13 168°; C11-C12-N13-C14 63° | 1.41
4: C1-S2-C3-C4 -93°; C8-C9-C10-C11 -43°; C9-C10-C11-C12 -62°; C10-C11-C12-N13 -177°; C11-C12-N13-C14 170° | 2.04
5: C1-S2-C3-C4 164°; C8-C9-C10-C11 172°; C9-C10-C11-C12 -176°; C10-C11-C12-N13 61°; C11-C12-N13-C14 73° | 3.05

**CS[C@H]1CCCCN1C#C/C(=N\O)n1ncnn1**

1: C1-S2-C3-C4 175°; C11-N12-O13-H31 -179°; C10-C11-N14-N15 163° | 0.00
2: C1-S2-C3-C4 177°; C11-N12-O13-H31 -179°; C10-C11-N14-N15 -37° | 0.65
3: C1-S2-C3-C4 177°; C11-N12-O13-H31 -180°; C10-C11-N14-N15 175° | 2.55
4: C1-S2-C3-C4 86°; C11-N12-O13-H31 180°; C10-C11-N14-N15 31° | 3.78

**CS[C@H]1CCCN(C#N)[C@H](CC(=O)c2c[nH]nn2)C1**

1: C1-S2-C3-C4 74°; N7-C10-C11-C12 68°; C10-C11-C12-O13 15°; C11-C12-C14-C15 179° | 0.00
2: C1-S2-C3-C4 170°; N7-C10-C11-C12 53°; C10-C11-C12-O13 -115°; C11-C12-C14-C15 -163° | 0.45
3: C1-S2-C3-C4 73°; N7-C10-C11-C12 50°; C10-C11-C12-O13 -122°; C11-C12-C14-C15 -178° | 0.88
4: C1-S2-C3-C4 74°; N7-C10-C11-C12 165°; C10-C11-C12-O13 -13°; C11-C12-C14-C15 179° | 1.19

**CS[C@H]1CCCN(C#N)[C@@H](CC(=O)c2c[nH]nn2)C1**

1: C1-S2-C3-C4 167°; N7-C10-C11-C12 -65°; C10-C11-C12-O13 -88°; C11-C12-C14-C15 -165° | 0.00
2: C1-S2-C3-C4 -65°; N7-C10-C11-C12 -64°; C10-C11-C12-O13 -88°; C11-C12-C14-C15 -165° | 0.88
3: C1-S2-C3-C4 71°; N7-C10-C11-C12 -67°; C10-C11-C12-O13 -14°; C11-C12-C14-C15 -178° | 1.09
4: C1-S2-C3-C4 168°; N7-C10-C11-C12 -165°; C10-C11-C12-O13 8°; C11-C12-C14-C15 -176° | 1.19
5: C1-S2-C3-C4 65°; N7-C10-C11-C12 64°; C10-C11-C12-O13 4°; C11-C12-C14-C15 179° | 1.90